Bonds broken and formed, calculated (isolated molecules, 298.15 K, bond dissociation enthalpies in kJ/mol, ±2 kJ/mol)

CSc1cccc(C(C)(C)C)n1 + chloromethane (CCl) → methane (C) + CC(C)(C)c1cccc(SCCl)n1: ΔH -10.8 kJ/mol
  broken: H-C in CSc1cccc(C(C)(C)C)n1 395.4, C-Cl in chloromethane (CCl) 349.7
  formed: H-C in methane (C) 438.0, C-Cl in CC(C)(C)c1cccc(SCCl)n1 317.9

CSc1cccc(C(C)=O)n1 + hydrogen sulfide (S) → CSc1cccc(S)n1 + acetaldehyde (CC=O): ΔH 45.5 kJ/mol
  broken: C-C in CSc1cccc(C(C)=O)n1 394.3, S-H in hydrogen sulfide (S) 380.5
  formed: C-S in CSc1cccc(S)n1 356.4, C-H in acetaldehyde (CC=O) 372.9